**Calculated conformers (isolated molecules, atoms numbered as in the SMILES, hydrogens last, machine-learned potential, ±0.4 kJ/mol)**

NS(=O)(=O)[C@@H]1CN[C@H](C(=O)[C@H]2CCN(C(=O)NC(=O)O)C2)SC1

conformer,shape,ΔE (kJ/mol)
1,H24-N1-S2-O3 135°; N1-S2-C5-C6 -65°; N7-C8-C9-O10 -17°; C8-C9-C11-C12 121°; C13-N14-C15-O16 -4°; hydrogen bond O20-H···O16 1.65 Å,0.00
2,H24-N1-S2-O3 9°; N1-S2-C5-C6 156°; N7-C8-C9-O10 -13°; C8-C9-C11-C12 -171°; C13-N14-C15-O16 179°; S2 on C5 axial; C9 on C8 equatorial; hydrogen bond N7-H···O3 2.25 Å; hydrogen bond O20-H···O16 1.66 Å,9.28
3,H24-N1-S2-O3 -123°; N1-S2-C5-C6 165°; N7-C8-C9-O10 99°; C8-C9-C11-C12 58°; C13-N14-C15-O16 180°; S2 on C5 axial; C9 on C8 equatorial; hydrogen bond N7-H···O3 2.20 Å; hydrogen bond O20-H···O16 1.65 Å,15.02
4,H24-N1-S2-O3 127°; N1-S2-C5-C6 -178°; N7-C8-C9-O10 118°; C8-C9-C11-C12 132°; C13-N14-C15-O16 -178°; S2 on C5 equatorial; C9 on C8 axial; hydrogen bond O20-H···O16 1.65 Å,17.89
5,H24-N1-S2-O3 -89°; N1-S2-C5-C6 77°; N7-C8-C9-O10 14°; C8-C9-C11-C12 -173°; C13-N14-C15-O16 -4°; S2 on C5 axial; C9 on C8 equatorial; hydrogen bond O20-H···O16 1.66 Å,22.22

C/C(Cl)=C\Oc1ccccc1

conformer,shape,ΔE (kJ/mol)
1,C2-C4-O5-C6 142°; C4-O5-C6-C7 -23°,0.00
2,C2-C4-O5-C6 -174°; C4-O5-C6-C7 95°,9.38

BrC1=CCC[C@@H]1c1ccncc1

conformer,shape,ΔE (kJ/mol)
1,C5-C6-C7-C8 111°,0.00
2,C5-C6-C7-C8 -58°,1.10

COC(=O)c1cccc(P(C)(C)=O)c1

conformer,shape,ΔE (kJ/mol)
1,C1-O2-C3-O4 0°; O2-C3-C5-C6 -1°; C8-C9-P10-C11 125°,0.00
2,C1-O2-C3-O4 0°; O2-C3-C5-C6 -180°; C8-C9-P10-C11 125°,1.20
3,C1-O2-C3-O4 0°; O2-C3-C5-C6 180°; C8-C9-P10-C11 55°,3.08

O=C(Cc1ccc(F)cc1)O/N=C\O

conformer,shape,ΔE (kJ/mol)
1,O1-C2-C3-C4 95°; C2-C3-C4-C5 114°; O1-C2-O11-N12 179°; C2-O11-N12-C13 176°; N12-C13-O14-H22 0°,0.00
2,O1-C2-C3-C4 0°; C2-C3-C4-C5 89°; O1-C2-O11-N12 -180°; C2-O11-N12-C13 -180°; N12-C13-O14-H22 0°,1.84
3,O1-C2-C3-C4 -129°; C2-C3-C4-C5 82°; O1-C2-O11-N12 -4°; C2-O11-N12-C13 153°; N12-C13-O14-H22 -1°,2.62
4,O1-C2-C3-C4 -23°; C2-C3-C4-C5 66°; O1-C2-O11-N12 -2°; C2-O11-N12-C13 179°; N12-C13-O14-H22 0°,6.10

CS[C@@H]1CC[C@@H](SCC2CCC2)[C@H]2CCCC[C@@H]2O1

conformer,shape,ΔE (kJ/mol)
1,C1-S2-C3-C4 -179°; C5-C6-S7-C8 -51°; C6-S7-C8-C9 -171°; S7-C8-C9-C10 -68°; C6 on C13 equatorial; O19 on C18 equatorial,0.00
2,C1-S2-C3-C4 -179°; C5-C6-S7-C8 -133°; C6-S7-C8-C9 -178°; S7-C8-C9-C10 175°; C6 on C13 equatorial; O19 on C18 equatorial,1.05
3,C1-S2-C3-C4 -180°; C5-C6-S7-C8 -59°; C6-S7-C8-C9 97°; S7-C8-C9-C10 168°; C6 on C13 equatorial; O19 on C18 equatorial,2.08
4,C1-S2-C3-C4 -174°; C5-C6-S7-C8 -75°; C6-S7-C8-C9 -174°; S7-C8-C9-C10 -52°; C6 on C13 equatorial; O19 on C18 equatorial,4.34
5,C1-S2-C3-C4 70°; C5-C6-S7-C8 -76°; C6-S7-C8-C9 172°; S7-C8-C9-C10 -175°; C6 on C13 equatorial; O19 on C18 equatorial,6.61